Conformers (computed, gas phase, atoms numbered as in the SMILES, hydrogens last, from a machine-learned potential, ±0.4 kJ/mol):

CP(C)[C@@H]1C[C@H]2CCC[C@@H](C(F)F)[C@H]2C1

conformer: shape | energy above the lowest (kJ/mol)
- 1: C1-P2-C4-C5 -168°; C9-C10-C11-F12 -178°; C5 on C6 equatorial; C11 on C10 equatorial; C15 on C14 axial | 0.00
- 2: C1-P2-C4-C5 -169°; C9-C10-C11-F12 60°; C5 on C6 equatorial; C11 on C10 equatorial; C15 on C14 axial | 2.97
- 3: C1-P2-C4-C5 75°; C9-C10-C11-F12 60°; C5 on C6 equatorial; C11 on C10 equatorial; C15 on C14 axial | 5.83
- 4: C1-P2-C4-C5 -46°; C9-C10-C11-F12 60°; C5 on C6 equatorial; C11 on C10 equatorial; C15 on C14 axial | 7.51
- 5: C1-P2-C4-C5 -71°; C9-C10-C11-F12 62° | 26.11

CP(C)[C@@H]1C[C@@H]2CCC[C@@H](F)C[C@@H]2O1

- 1: C1-P2-C4-C5 171° | 0.00
- 2: C1-P2-C4-C5 -177° | 3.15
- 3: C1-P2-C4-C5 70° | 4.79
- 4: C1-P2-C4-C5 -179° | 6.87
- 5: C1-P2-C4-C5 -173° | 7.82